**Vibrations of COC(=O)CC(=O)C#N, C5H5NO3, computed (gas phase, harmonic)**

Vibrational wavenumbers, cm⁻¹: 31, 56, 112, 146, 161, 188, 249, 304, 386, 413, 576, 598, 621, 739, 786, 922, 964, 1033, 1139, 1186, 1215, 1238, 1260, 1372, 1450, 1482, 1498, 1508, 1777, 1799, 2270, 3072, 3073, 3138, 3158, 3191
Zero-point energy: 258 kJ/mol
Entropy at 298.15 K (vibrations below 60 cm^-1 counted as 60): 404.9 J/(mol K)
Rotational constants (GHz): 3.220, 0.978, 0.853